Computed enthalpies of isomers of C4H6BNO3S (isolated molecules, 298.15 K, ±0.5 kcal/mol)

isomer: relative enthalpy (kcal/mol)
- COc1csnc1B(O)O: 4.9
- CSc1cnc(B(O)O)o1: 0.0
- N#CCC(=S)OCB(O)O: 9.9